A relaxed molecule: computed positions (pm); atoms in the order of the SMILES, hydrogens last

**C/C(N)=C/c1ccccc1**

Bonds of each atom but hydrogen, with their lengths:
C1: C2 149.6, H11 108.6, H12 109.2, H13 109.1
C2: C1 149.6, N3 139.4, C4 134.7
N3: C2 139.4, H14 100.8, H15 100.7
C4: C2 134.7, C5 146.6, H16 108.2
C5: C4 146.6, C6 140.1, C10 140.2
C6: C5 140.1, C7 139.2, H17 108.2
C7: C6 139.2, C8 138.9, H18 108.1
C8: C7 138.9, C9 139.2, H19 108.0
C9: C8 139.2, C10 138.8, H20 108.1
C10: C5 140.2, C9 138.8, H21 108.2

Double bond: C2=C4
Aromatic bonds: C5:C6, C5:C10, C6:C7, C7:C8, C8:C9, C9:C10

C2=C4 Z: N3 and C5 on the same side

21
C/C(N)=C/c1ccccc1
C 152.0 -83.0 -287.9
C 72.6 -75.8 -161.3
N 6.0 -194.2 -130.1
C 65.1 37.5 -88.8
C -8.6 57.3 36.4
C -131.9 -3.7 62.7
C -198.2 18.3 183.1
C -143.5 102.2 279.4
C -22.0 165.2 253.8
C 44.1 143.2 133.8
H 198.4 12.6 -310.3
H 87.6 -111.2 -371.4
H 230.4 -158.5 -279.9
H -20.1 -203.8 -33.2
H 52.7 -276.6 -164.4
H 123.1 121.7 -124.2
H -178.5 -65.2 -13.1
H -293.8 -29.1 200.7
H -195.2 119.1 372.7
H 21.1 231.5 327.5
H 138.5 192.5 114.5